# Heats of reaction (computed, isolated molecules, 298.15 K, machine-learned potential, ±0.8 kcal/mol)

{"reaction": "CSc1ccnc(CN)c1 + O[N+](=O)[O-] (nitric acid) -> CSc1cc(CN)nc([N+](=O)[O-])c1 + O (water)", "heat_of_reaction_kcal_per_mol": -29.6, "gibbs_energy_of_reaction_kcal_per_mol": -28.2, "log10_k": 20.7}
{"reaction": "CSc1ccnc(CN)c1 + ClCl (chlorine) -> CSc1cc(CN)ncc1Cl + Cl (hydrogen chloride)", "heat_of_reaction_kcal_per_mol": -25.6, "gibbs_energy_of_reaction_kcal_per_mol": -25.3, "log10_k": 18.6}
{"reaction": "CSc1ccnc(Cc2ccccc2)c1 + ClCl (chlorine) -> CSc1cc(Cc2ccccc2)ncc1Cl + Cl (hydrogen chloride)", "heat_of_reaction_kcal_per_mol": -25.5, "gibbs_energy_of_reaction_kcal_per_mol": -24.9, "log10_k": 18.3}
{"reaction": "CSc1ccnc(Cc2ccccc2)c1 + C (methane) -> CSc1ccnc(C)c1 + Cc1ccccc1 (toluene)", "heat_of_reaction_kcal_per_mol": 2.9, "gibbs_energy_of_reaction_kcal_per_mol": -1.0, "log10_k": 0.7}